Calculated conformers (gas phase, atoms numbered as in the SMILES, hydrogens last, from a machine-learned potential, ±0.4 kJ/mol)

N#CNC(=O)N1COC[C@@H]2[C@@H]1OCN2/C=N/O

conformer: shape, ΔE (kJ/mol)
- 1: C2-N3-C4-O5 -1°; N3-C4-N6-C7 164°; C13-N14-C15-N16 -14°; C15-N16-O17-H28 -179°; hydrogen bond N3-H···O12 1.87 Å, 0.0
- 2: C2-N3-C4-O5 2°; N3-C4-N6-C7 -167°; C13-N14-C15-N16 148°; C15-N16-O17-H28 -179°; hydrogen bond N3-H···O12 2.00 Å, 2.8
- 3: C2-N3-C4-O5 0°; N3-C4-N6-C7 -166°; C13-N14-C15-N16 -15°; C15-N16-O17-H28 179°; hydrogen bond N3-H···O12 1.89 Å, 3.8
- 4: C2-N3-C4-O5 2°; N3-C4-N6-C7 -168°; C13-N14-C15-N16 -16°; C15-N16-O17-H28 179°; hydrogen bond N3-H···O12 1.99 Å, 5.6
- 5: C2-N3-C4-O5 1°; N3-C4-N6-C7 -165°; C13-N14-C15-N16 146°; C15-N16-O17-H28 179°; hydrogen bond N3-H···O12 1.91 Å, 5.7

N#CNC(=O)N1COC[C@@H]2[C@@H]1OCN2/C=N\O

- 1: C2-N3-C4-O5 0°; N3-C4-N6-C7 -165°; C13-N14-C15-N16 -42°; C15-N16-O17-H28 -178°; hydrogen bond N3-H···O12 1.90 Å, 0.0
- 2: C2-N3-C4-O5 2°; N3-C4-N6-C7 -168°; C13-N14-C15-N16 -43°; C15-N16-O17-H28 -178°; hydrogen bond N3-H···O12 2.00 Å, 1.5
- 3: C2-N3-C4-O5 2°; N3-C4-N6-C7 -164°; C13-N14-C15-N16 172°; C15-N16-O17-H28 177°; hydrogen bond N3-H···O12 1.97 Å, 5.0
- 4: C2-N3-C4-O5 -152°; N3-C4-N6-C7 44°; C13-N14-C15-N16 -43°; C15-N16-O17-H28 -178°, 16.6

N#CNC(=O)N1COC[C@@H]2[C@H]1OCN2/C=N/O

- 1: C2-N3-C4-O5 0°; N3-C4-N6-C7 175°; C13-N14-C15-N16 155°; C15-N16-O17-H28 -179°; hydrogen bond N3-H···O12 1.95 Å, 0.0
- 2: C2-N3-C4-O5 2°; N3-C4-N6-C7 -160°; C13-N14-C15-N16 -15°; C15-N16-O17-H28 180°; hydrogen bond N3-H···O12 2.18 Å, 8.9
- 3: C2-N3-C4-O5 1°; N3-C4-N6-C7 -163°; C13-N14-C15-N16 154°; C15-N16-O17-H28 -180°; hydrogen bond N3-H···O12 2.15 Å, 10.4
- 4: C2-N3-C4-O5 -1°; N3-C4-N6-C7 178°; C13-N14-C15-N16 -16°; C15-N16-O17-H28 179°; hydrogen bond N3-H···O12 2.03 Å, 14.8

N#CNC(=O)c1c(Cl)c(C(F)(F)F)cc(F)c1[N+](=O)[O-]

- 1: C2-N3-C4-O5 -174°; N3-C4-C6-C7 78°; C7-C9-C10-F11 -60°; C15-C17-N18-O19 42°, 0.0
- 2: C2-N3-C4-O5 178°; N3-C4-C6-C7 -102°; C7-C9-C10-F11 -179°; C15-C17-N18-O19 30°, 6.5
- 3: C2-N3-C4-O5 0°; N3-C4-C6-C7 -75°; C7-C9-C10-F11 59°; C15-C17-N18-O19 -47°, 10.3